**Bond dissociation enthalpy by substituent (computed, gas phase, 298.15 K, machine-learned potential, ±2 kJ/mol)**

| substituent | molecule | product | bond dissociation enthalpy (kJ/mol) |
| --- | --- | --- | --- |
| dimethylamino | CN(C)c1ncccn1 | CN(C)c1n[c]ccn1 + [H] | 441.6 |
| 4-aminophenyl | Nc1ccc(-c2ncccn2)cc1 | Nc1ccc(-c2n[c]ccn2)cc1 + [H] | 442.2 |
| phenyl | c1ccc(-c2ncccn2)cc1 | [c]1ccnc(-c2ccccc2)n1 + [H] | 443.5 |
| dimethylphosphino | CP(C)c1ncccn1 | CP(C)c1n[c]ccn1 + [H] | 443.5 |
| silyl | [SiH3]c1ncccn1 | [SiH3]c1n[c]ccn1 + [H] | 444.0 |
| allyl | C=CCc1ncccn1 | C=CCc1n[c]ccn1 + [H] | 444.4 |
| methoxymethyl | COCc1ncccn1 | COCc1n[c]ccn1 + [H] | 444.6 |
| 2-hydroxyethyl | OCCc1ncccn1 | OCCc1n[c]ccn1 + [H] | 445.0 |
| 2-furyl | c1cnc(-c2ccco2)nc1 | [c]1ccnc(-c2ccco2)n1 + [H] | 445.1 |
| propynyl | CC#Cc1ncccn1 | CC#Cc1n[c]ccn1 + [H] | 445.1 |
| methoxy | COc1ncccn1 | COc1n[c]ccn1 + [H] | 445.2 |
| 2-oxopropyl | CC(=O)Cc1ncccn1 | CC(=O)Cc1n[c]ccn1 + [H] | 445.7 |
| 4-nitrophenyl | O=[N+]([O-])c1ccc(-c2ncccn2)cc1 | O=[N+]([O-])c1ccc(-c2n[c]ccn2)cc1 + [H] | 446.2 |
| phenoxy | c1ccc(Oc2ncccn2)cc1 | [c]1ccnc(Oc2ccccc2)n1 + [H] | 446.7 |
| acetamido | CC(=O)Nc1ncccn1 | CC(=O)Nc1n[c]ccn1 + [H] | 447.2 |
| hydroxy | Oc1ncccn1 | Oc1n[c]ccn1 + [H] | 447.7 |
| difluoromethyl | FC(F)c1ncccn1 | FC(F)c1n[c]ccn1 + [H] | 448.9 |
| carboxy | O=C(O)c1ncccn1 | O=C(O)c1n[c]ccn1 + [H] | 449.4 |
| chloro | Clc1ncccn1 | Clc1n[c]ccn1 + [H] | 449.8 |
| methylsulfonyl | CS(=O)(=O)c1ncccn1 | CS(=O)(=O)c1n[c]ccn1 + [H] | 451.4 |